**Conformers (calculated, isolated molecules, atoms numbered as in the SMILES, hydrogens last, from a machine-learned potential, ±0.1 kcal/mol)**

CC(C)c1nncnc1CS[C@H]1CCO[C@@H]2NCC[C@]21O:

conformer: shape | ΔE (kcal/mol)
1: C1-C2-C4-N5 -60°; N8-C9-C10-S11 104°; C9-C10-S11-C12 -70°; C10-S11-C12-C13 147°; C19-C20-O21-H43 -87°; S11 on C12 axial; N17 on C16 equatorial; C19 on C20 equatorial; O21 on C20 axial; hydrogen bond O21-H···N17 2.22 Å | 0.00
2: C1-C2-C4-N5 48°; N8-C9-C10-S11 -99°; C9-C10-S11-C12 179°; C10-S11-C12-C13 148°; C19-C20-O21-H43 -86°; S11 on C12 axial; N17 on C16 equatorial; C19 on C20 equatorial; O21 on C20 axial; hydrogen bond O21-H···N17 2.21 Å | 1.63
3: C1-C2-C4-N5 -34°; N8-C9-C10-S11 99°; C9-C10-S11-C12 -178°; C10-S11-C12-C13 149°; C19-C20-O21-H43 -88°; S11 on C12 axial; N17 on C16 equatorial; C19 on C20 equatorial; O21 on C20 axial; hydrogen bond O21-H···N17 2.22 Å | 1.72
4: C1-C2-C4-N5 -109°; N8-C9-C10-S11 -91°; C9-C10-S11-C12 66°; C10-S11-C12-C13 126°; C19-C20-O21-H43 -85°; S11 on C12 axial; N17 on C16 equatorial; C19 on C20 equatorial; O21 on C20 axial; hydrogen bond O21-H···N17 2.22 Å | 2.26
5: C1-C2-C4-N5 -88°; N8-C9-C10-S11 4°; C9-C10-S11-C12 70°; C10-S11-C12-C13 89°; C19-C20-O21-H43 -84°; S11 on C12 axial; N17 on C16 equatorial; C19 on C20 equatorial; O21 on C20 axial; hydrogen bond O21-H···N17 2.22 Å | 3.58

O/C=C/C=N/CO:

1: H8-O1-C2-C3 -1°; C2-C3-C4-N5 180°; C4-N5-C6-O7 -125°; N5-C6-O7-H14 -45° | 0.00
2: H8-O1-C2-C3 0°; C2-C3-C4-N5 179°; C4-N5-C6-O7 -2°; N5-C6-O7-H14 179° | 0.49
3: H8-O1-C2-C3 180°; C2-C3-C4-N5 180°; C4-N5-C6-O7 125°; N5-C6-O7-H14 45° | 1.29
4: H8-O1-C2-C3 0°; C2-C3-C4-N5 180°; C4-N5-C6-O7 -178°; N5-C6-O7-H14 -3° | 1.42
5: H8-O1-C2-C3 -180°; C2-C3-C4-N5 -180°; C4-N5-C6-O7 179°; N5-C6-O7-H14 1° | 2.70

O/C=C/C=N\CO:

1: H8-O1-C2-C3 0°; C2-C3-C4-N5 -180°; C4-N5-C6-O7 -179°; N5-C6-O7-H14 -2° | 0.00
2: H8-O1-C2-C3 0°; C2-C3-C4-N5 -177°; C4-N5-C6-O7 -65°; N5-C6-O7-H14 -59° | 0.84
3: H8-O1-C2-C3 -180°; C2-C3-C4-N5 180°; C4-N5-C6-O7 179°; N5-C6-O7-H14 1° | 0.96
4: H8-O1-C2-C3 179°; C2-C3-C4-N5 -177°; C4-N5-C6-O7 -69°; N5-C6-O7-H14 -58° | 2.31